**Proton affinities (calculated, gas phase, 298.15 K, ±0.5 kcal/mol)**

**C#CCNCC=C**

| ion formed | atom | proton affinity (kcal/mol) |
| --- | --- | --- |
| C#CC[NH2+]CC=C | N | 221.4 |

**C=Cc1ccc(S)nn1**

| ion formed | atom | proton affinity (kcal/mol) |
| --- | --- | --- |
| C=Cc1ccc(S)n[nH+]1 | N | 223.4 |
| C=Cc1ccc(S)[nH+]n1 | N | 220.9 |
| C=Cc1ccc([SH2+])nn1 | S | 182.3 |

**COc1cc(CO)ccc1OC(C)=O**

| ion formed | atom | proton affinity (kcal/mol) |
| --- | --- | --- |
| COc1cc(CO)ccc1OC(C)=[OH+] | O | 209.5 |
| COc1cc(C[OH2+])ccc1OC(C)=O | O | 193.6 |
| COc1cc(CO)ccc1[OH+]C(C)=O | O | 189.6 |

**CC(=O)NCC(C(=O)O)C(F)F**

| ion formed | atom | proton affinity (kcal/mol) |
| --- | --- | --- |
| CC(=[OH+])NCC(C(=O)O)C(F)F | O | 218.7 |

**C=CC(NC(C)=O)OCC=CS(C)(=O)=O**

| ion formed | atom | proton affinity (kcal/mol) |
| --- | --- | --- |
| C=CC(NC(C)=[OH+])OCC=CS(C)(=O)=O | O | 224.0 |
| C=CC(NC(C)=O)[OH+]CC=CS(C)(=O)=O | O | 208.0 |

**O=C(C=CCS)CC1CC1**

| ion formed | atom | proton affinity (kcal/mol) |
| --- | --- | --- |
| [OH+]=C(C=CCS)CC1CC1 | O | 210.8 |

**O=C1NC(CF)C1C(F)F**

| ion formed | atom | proton affinity (kcal/mol) |
| --- | --- | --- |
| [OH+]=C1NC(CF)C1C(F)F | O | 200.7 |

**CC(=O)Oc1ccc2nc(C(=O)O)[nH]c2c1**

| ion formed | atom | proton affinity (kcal/mol) |
| --- | --- | --- |
| CC(=O)Oc1ccc2[nH+]c(C(=O)O)[nH]c2c1 | N | 222.1 |
| CC(=O)Oc1ccc2nc(C(O)=[OH+])[nH]c2c1 | O | 201.2 |
| CC(=[OH+])Oc1ccc2nc(C(=O)O)[nH]c2c1 | O | 197.5 |
| CC(=O)Oc1ccc2nc(C(=O)[OH2+])[nH]c2c1 | O | 181.4 |
| CC(=O)[OH+]c1ccc2nc(C(=O)O)[nH]c2c1 | O | 178.6 |

**COC(=O)CCP(C)(C)=O**

| ion formed | atom | proton affinity (kcal/mol) |
| --- | --- | --- |
| COC(=O)CCP(C)(C)=[OH+] | O | 231.2 |

**CC(=O)Nc1ccccc1S**

| ion formed | atom | proton affinity (kcal/mol) |
| --- | --- | --- |
| CC(=[OH+])Nc1ccccc1S | O | 213.6 |
| CC(=O)Nc1ccccc1[SH2+] | S | 195.3 |

**OCCC1CCC(B(O)O)C1B(O)O**

| ion formed | atom | proton affinity (kcal/mol) |
| --- | --- | --- |
| OCCC1CCC(B(O)O)C1B(O)[OH2+] | O | 209.7 |
| OB(O)C1CCC(CC[OH2+])C1B(O)O | O | 207.1 |
| OCCC1CCC(B(O)[OH2+])C1B(O)O | O | 200.2 |

**CSc1nc(NC(C)=O)c[nH]1**

| ion formed | atom | proton affinity (kcal/mol) |
| --- | --- | --- |
| CSc1[nH]cc(NC(C)=O)[nH+]1 | N | 230.9 |
| CSc1nc(NC(C)=[OH+])c[nH]1 | O | 226.0 |
| C[SH+]c1nc(NC(C)=O)c[nH]1 | S | 195.4 |